## Conformers (calculated, gas phase, atoms numbered as in the SMILES, hydrogens last, from a machine-learned potential, ±0.4 kJ/mol)

### O/C=C/CS

| conformer | shape | energy above the lowest (kJ/mol) |
| --- | --- | --- |
| 1 | H6-O1-C2-C3 0°; C2-C3-C4-S5 -117°; C3-C4-S5-H11 56° | 0.00 |
| 2 | H6-O1-C2-C3 -2°; C2-C3-C4-S5 -111°; C3-C4-S5-H11 -165° | 3.56 |
| 3 | H6-O1-C2-C3 1°; C2-C3-C4-S5 113°; C3-C4-S5-H11 65° | 4.63 |
| 4 | H6-O1-C2-C3 180°; C2-C3-C4-S5 -117°; C3-C4-S5-H11 55° | 5.19 |
| 5 | H6-O1-C2-C3 1°; C2-C3-C4-S5 -4°; C3-C4-S5-H11 -66° | 6.58 |

### S/C=C/CS

| conformer | shape | energy above the lowest (kJ/mol) |
| --- | --- | --- |
| 1 | H6-S1-C2-C3 0°; C2-C3-C4-S5 118°; C3-C4-S5-H11 -57° | 0.00 |
| 2 | H6-S1-C2-C3 179°; C2-C3-C4-S5 117°; C3-C4-S5-H11 -57° | 1.57 |
| 3 | H6-S1-C2-C3 -1°; C2-C3-C4-S5 -113°; C3-C4-S5-H11 -163° | 4.59 |
| 4 | H6-S1-C2-C3 0°; C2-C3-C4-S5 -114°; C3-C4-S5-H11 -66° | 4.77 |
| 5 | H6-S1-C2-C3 -176°; C2-C3-C4-S5 -114°; C3-C4-S5-H11 -66° | 6.01 |

### SC/C=C/[C@H]1CO1

| conformer | shape | energy above the lowest (kJ/mol) |
| --- | --- | --- |
| 1 | H8-S1-C2-C3 58°; S1-C2-C3-C4 -117°; C3-C4-C5-C6 -69° | 0.00 |
| 2 | H8-S1-C2-C3 -56°; S1-C2-C3-C4 118°; C3-C4-C5-C6 -70° | 0.53 |
| 3 | H8-S1-C2-C3 -67°; S1-C2-C3-C4 -114°; C3-C4-C5-C6 -69° | 3.10 |
| 4 | H8-S1-C2-C3 -162°; S1-C2-C3-C4 -111°; C3-C4-C5-C6 -69° | 4.28 |
| 5 | H8-S1-C2-C3 -58°; S1-C2-C3-C4 117°; C3-C4-C5-C6 37° | 5.36 |

### SC/C=C\c1ccc(Cl)cc1

| conformer | shape | energy above the lowest (kJ/mol) |
| --- | --- | --- |
| 1 | H12-S1-C2-C3 47°; S1-C2-C3-C4 -110°; C3-C4-C5-C6 -143° | 0.00 |
| 2 | H12-S1-C2-C3 -170°; S1-C2-C3-C4 -104°; C3-C4-C5-C6 -143° | 0.62 |
| 3 | H12-S1-C2-C3 52°; S1-C2-C3-C4 102°; C3-C4-C5-C6 141° | 1.19 |

### C#C/C=C/C[SiH3]

| conformer | shape | energy above the lowest (kJ/mol) |
| --- | --- | --- |
| 1 | C3-C4-C5-Si6 -107° | 0.00 |
| 2 | C3-C4-C5-Si6 -1° | 7.00 |

### C#CC/C=C/C[SiH3]

| conformer | shape | energy above the lowest (kJ/mol) |
| --- | --- | --- |
| 1 | C2-C3-C4-C5 -1°; C4-C5-C6-Si7 -108° | 0.00 |
| 2 | C2-C3-C4-C5 -123°; C4-C5-C6-Si7 108° | 2.19 |
| 3 | C2-C3-C4-C5 -124°; C4-C5-C6-Si7 -110° | 2.34 |
| 4 | C2-C3-C4-C5 0°; C4-C5-C6-Si7 0° | 5.66 |
| 5 | C2-C3-C4-C5 -122°; C4-C5-C6-Si7 0° | 7.74 |